**Bond lengths and angles, calculated (isolated molecules, atoms numbered as in the SMILES, hydrogens last)**

CC(=O)C/C=C/C=C\C=C\c1ccccc1

{"bond": "C1-C2", "length_angstrom": 1.505}
{"bond": "C2=O3", "length_angstrom": 1.210}
{"bond": "C2-C4", "length_angstrom": 1.523}
{"bond": "C4-C5", "length_angstrom": 1.498}
{"bond": "C5=C6", "length_angstrom": 1.342}
{"bond": "C6-C7", "length_angstrom": 1.448}
{"bond": "C7=C8", "length_angstrom": 1.352}
{"bond": "C8-C9", "length_angstrom": 1.444}
{"bond": "C9=C10", "length_angstrom": 1.347}
{"bond": "C10-C11", "length_angstrom": 1.462}
{"bond": "C11:C12", "length_angstrom": 1.401}
{"bond": "C12:C13", "length_angstrom": 1.386}
{"bond": "C13:C14", "length_angstrom": 1.393}
{"bond": "C14:C15", "length_angstrom": 1.389}
{"bond": "C15:C16", "length_angstrom": 1.390}
{"bond": "C16:C11", "length_angstrom": 1.399}

{"angle": "C1-C2-O3", "value_degrees": 122.6}
{"angle": "C1-C2-C4", "value_degrees": 116.3}
{"angle": "O3-C2-C4", "value_degrees": 121.1}
{"angle": "C2-C4-C5", "value_degrees": 109.1}
{"angle": "C4-C5-C6", "value_degrees": 124.4}
{"angle": "C5-C6-C7", "value_degrees": 122.9}
{"angle": "C6-C7-C8", "value_degrees": 126.2}
{"angle": "C7-C8-C9", "value_degrees": 126.3}
{"angle": "C8-C9-C10", "value_degrees": 122.3}
{"angle": "C9-C10-C11", "value_degrees": 126.7}
{"angle": "C10-C11-C12", "value_degrees": 123.1}
{"angle": "C10-C11-C16", "value_degrees": 118.8}
{"angle": "C12-C11-C16", "value_degrees": 118.1}
{"angle": "C11-C12-C13", "value_degrees": 120.8}

C(=N/[C@H]1CCC[C@@H]2NC[C@@H]3CCC[C@]32C1)/N1CCCCC1

{"bond": "C1=N2", "length_angstrom": 1.272}
{"bond": "N2-C3", "length_angstrom": 1.461}
{"bond": "C3-C4", "length_angstrom": 1.528}
{"bond": "C4-C5", "length_angstrom": 1.521}
{"bond": "C5-C6", "length_angstrom": 1.524}
{"bond": "C6-C7", "length_angstrom": 1.530}
{"bond": "C7-N8", "length_angstrom": 1.494}
{"bond": "N8-C9", "length_angstrom": 1.488}
{"bond": "C9-C10", "length_angstrom": 1.512}
{"bond": "C10-C11", "length_angstrom": 1.518}
{"bond": "C11-C12", "length_angstrom": 1.562}
{"bond": "C12-C13", "length_angstrom": 1.558}
{"bond": "C13-C14", "length_angstrom": 1.530}
{"bond": "C14-C15", "length_angstrom": 1.544}
{"bond": "C1-N16", "length_angstrom": 1.402}
{"bond": "N16-C17", "length_angstrom": 1.457}
{"bond": "C17-C18", "length_angstrom": 1.521}
{"bond": "C18-C19", "length_angstrom": 1.525}
{"bond": "C19-C20", "length_angstrom": 1.525}
{"bond": "C20-C21", "length_angstrom": 1.520}
{"bond": "C15-C3", "length_angstrom": 1.535}
{"bond": "C21-N16", "length_angstrom": 1.463}
{"bond": "C14-C7", "length_angstrom": 1.527}
{"bond": "C14-C10", "length_angstrom": 1.536}

{"angle": "N2-C1-N16", "value_degrees": 128.7}
{"angle": "C1-N2-C3", "value_degrees": 119.4}
{"angle": "N2-C3-C4", "value_degrees": 108.4}
{"angle": "N2-C3-C15", "value_degrees": 105.7}
{"angle": "C4-C3-C15", "value_degrees": 112.3}
{"angle": "C3-C4-C5", "value_degrees": 114.2}
{"angle": "C4-C5-C6", "value_degrees": 115.6}
{"angle": "C5-C6-C7", "value_degrees": 116.7}
{"angle": "C6-C7-N8", "value_degrees": 112.8}
{"angle": "C6-C7-C14", "value_degrees": 118.7}
{"angle": "N8-C7-C14", "value_degrees": 102.5}
{"angle": "C7-N8-C9", "value_degrees": 109.6}
{"angle": "N8-C9-C10", "value_degrees": 102.4}
{"angle": "C9-C10-C11", "value_degrees": 129.9}

C(=N\[C@H]1CCC[C@H]2NC[C@H]3CCC[C@]32C1)/N1CCCCC1

{"bond": "C1=N2", "length_angstrom": 1.273}
{"bond": "N2-C3", "length_angstrom": 1.458}
{"bond": "C3-C4", "length_angstrom": 1.532}
{"bond": "C4-C5", "length_angstrom": 1.530}
{"bond": "C5-C6", "length_angstrom": 1.527}
{"bond": "C6-C7", "length_angstrom": 1.514}
{"bond": "C7-N8", "length_angstrom": 1.458}
{"bond": "N8-C9", "length_angstrom": 1.467}
{"bond": "C9-C10", "length_angstrom": 1.544}
{"bond": "C10-C11", "length_angstrom": 1.524}
{"bond": "C11-C12", "length_angstrom": 1.525}
{"bond": "C12-C13", "length_angstrom": 1.534}
{"bond": "C13-C14", "length_angstrom": 1.556}
{"bond": "C14-C15", "length_angstrom": 1.527}
{"bond": "C1-N16", "length_angstrom": 1.371}
{"bond": "N16-C17", "length_angstrom": 1.453}
{"bond": "C17-C18", "length_angstrom": 1.520}
{"bond": "C18-C19", "length_angstrom": 1.524}
{"bond": "C19-C20", "length_angstrom": 1.524}
{"bond": "C20-C21", "length_angstrom": 1.520}
{"bond": "C15-C3", "length_angstrom": 1.542}
{"bond": "C21-N16", "length_angstrom": 1.453}
{"bond": "C14-C7", "length_angstrom": 1.534}
{"bond": "C14-C10", "length_angstrom": 1.560}

{"angle": "N2-C1-N16", "value_degrees": 124.1}
{"angle": "C1-N2-C3", "value_degrees": 116.2}
{"angle": "N2-C3-C4", "value_degrees": 107.7}
{"angle": "N2-C3-C15", "value_degrees": 109.6}
{"angle": "C4-C3-C15", "value_degrees": 116.3}
{"angle": "C3-C4-C5", "value_degrees": 116.2}
{"angle": "C4-C5-C6", "value_degrees": 113.7}
{"angle": "C5-C6-C7", "value_degrees": 113.2}
{"angle": "C6-C7-N8", "value_degrees": 112.9}
{"angle": "C6-C7-C14", "value_degrees": 118.4}
{"angle": "N8-C7-C14", "value_degrees": 101.6}
{"angle": "C7-N8-C9", "value_degrees": 104.6}
{"angle": "N8-C9-C10", "value_degrees": 104.7}
{"angle": "C9-C10-C11", "value_degrees": 113.6}

C(=N\[C@H]1CCC[C@H]2NC[C@@H]3CCC[C@@]32C1)/N1CCCCC1

{"bond": "C1=N2", "length_angstrom": 1.273}
{"bond": "N2-C3", "length_angstrom": 1.455}
{"bond": "C3-C4", "length_angstrom": 1.527}
{"bond": "C4-C5", "length_angstrom": 1.526}
{"bond": "C5-C6", "length_angstrom": 1.535}
{"bond": "C6-C7", "length_angstrom": 1.524}
{"bond": "C7-N8", "length_angstrom": 1.475}
{"bond": "N8-C9", "length_angstrom": 1.454}
{"bond": "C9-C10", "length_angstrom": 1.521}
{"bond": "C10-C11", "length_angstrom": 1.537}
{"bond": "C11-C12", "length_angstrom": 1.543}
{"bond": "C12-C13", "length_angstrom": 1.529}
{"bond": "C13-C14", "length_angstrom": 1.541}
{"bond": "C14-C15", "length_angstrom": 1.528}
{"bond": "C1-N16", "length_angstrom": 1.370}
{"bond": "N16-C17", "length_angstrom": 1.453}
{"bond": "C17-C18", "length_angstrom": 1.520}
{"bond": "C18-C19", "length_angstrom": 1.524}
{"bond": "C19-C20", "length_angstrom": 1.524}
{"bond": "C20-C21", "length_angstrom": 1.520}
{"bond": "C15-C3", "length_angstrom": 1.535}
{"bond": "C21-N16", "length_angstrom": 1.453}
{"bond": "C14-C7", "length_angstrom": 1.559}
{"bond": "C14-C10", "length_angstrom": 1.549}

{"angle": "N2-C1-N16", "value_degrees": 124.1}
{"angle": "C1-N2-C3", "value_degrees": 116.2}
{"angle": "N2-C3-C4", "value_degrees": 109.6}
{"angle": "N2-C3-C15", "value_degrees": 108.4}
{"angle": "C4-C3-C15", "value_degrees": 114.0}
{"angle": "C3-C4-C5", "value_degrees": 116.2}
{"angle": "C4-C5-C6", "value_degrees": 115.0}
{"angle": "C5-C6-C7", "value_degrees": 115.0}
{"angle": "C6-C7-N8", "value_degrees": 108.7}
{"angle": "C6-C7-C14", "value_degrees": 115.8}
{"angle": "N8-C7-C14", "value_degrees": 104.1}
{"angle": "C7-N8-C9", "value_degrees": 108.4}
{"angle": "N8-C9-C10", "value_degrees": 102.1}
{"angle": "C9-C10-C11", "value_degrees": 114.9}

NS(=O)(=O)[C@H]1[C@H](NC(=O)c2nnn[nH]2)CCCN1/C=N/O

{"bond": "N1-S2", "length_angstrom": 1.628}
{"bond": "S2=O3", "length_angstrom": 1.429}
{"bond": "S2=O4", "length_angstrom": 1.426}
{"bond": "S2-C5", "length_angstrom": 1.847}
{"bond": "C5-C6", "length_angstrom": 1.528}
{"bond": "C6-N7", "length_angstrom": 1.455}
{"bond": "N7-C8", "length_angstrom": 1.343}
{"bond": "C8=O9", "length_angstrom": 1.220}
{"bond": "C8-C10", "length_angstrom": 1.484}
{"bond": "C10:N11", "length_angstrom": 1.313}
{"bond": "N11:N12", "length_angstrom": 1.359}
{"bond": "N12:N13", "length_angstrom": 1.293}
{"bond": "N13:N14", "length_angstrom": 1.338}
{"bond": "C6-C15", "length_angstrom": 1.526}
{"bond": "C15-C16", "length_angstrom": 1.523}
{"bond": "C16-C17", "length_angstrom": 1.518}
{"bond": "C17-N18", "length_angstrom": 1.472}
{"bond": "N18-C19", "length_angstrom": 1.372}
{"bond": "C19=N20", "length_angstrom": 1.280}
{"bond": "N20-O21", "length_angstrom": 1.414}
{"bond": "N18-C5", "length_angstrom": 1.439}
{"bond": "N14:C10", "length_angstrom": 1.335}

{"angle": "N1-S2-O3", "value_degrees": 106.4}
{"angle": "N1-S2-O4", "value_degrees": 107.7}
{"angle": "N1-S2-C5", "value_degrees": 106.1}
{"angle": "O3-S2-O4", "value_degrees": 121.5}
{"angle": "O3-S2-C5", "value_degrees": 107.6}
{"angle": "O4-S2-C5", "value_degrees": 106.5}
{"angle": "S2-C5-C6", "value_degrees": 110.4}
{"angle": "S2-C5-N18", "value_degrees": 113.7}
{"angle": "C6-C5-N18", "value_degrees": 110.6}
{"angle": "C5-C6-N7", "value_degrees": 107.1}
{"angle": "C5-C6-C15", "value_degrees": 111.5}
{"angle": "N7-C6-C15", "value_degrees": 111.5}
{"angle": "C6-N7-C8", "value_degrees": 121.5}
{"angle": "N7-C8-O9", "value_degrees": 126.2}